Bond dissociation enthalpies (computed, isolated molecules, 298.15 K, machine-learned potential, ±0.5 kcal/mol):

CN=C(C[N+](=O)[O-])OC:

bond	radicals formed	bond dissociation enthalpy (kcal/mol)
C-H	[CH2]OC(C[N+](=O)[O-])=NC + [H]	99.0
C-H	CN=C([CH][N+](=O)[O-])OC + [H]	96.8
C-O	CN=[C]C[N+](=O)[O-] + C[O]	95.1
C-C	CN=[C]OC + [CH2][N+](=O)[O-]	89.6
C-H	[CH2]N=C(C[N+](=O)[O-])OC + [H]	88.5
C-N	[CH3] + COC(=[N])C[N+](=O)[O-]	80.0
C-O	CN=C([O])C[N+](=O)[O-] + [CH3]	71.1
C-N	[CH2]C(=NC)OC + O=[N+][O-]	50.1

Fc1ccc(F)[nH]1:

bond	radicals formed	bond dissociation enthalpy (kcal/mol)
C-F	[F] + Fc1cc[c][nH]1	128.4
C-H	Fc1[c]cc(F)[nH]1 + [H]	121.4
N-H	FC1=CC=C(F)[N]1 + [H]	77.2

CSc1cccnc1C:

bond	radicals formed	bond dissociation enthalpy (kcal/mol)
C-H	CSc1c[c]cnc1C + [H]	113.1
C-H	CSc1[c]ccnc1C + [H]	112.6
C-H	CSc1cc[c]nc1C + [H]	107.2
C-C	CSc1[c]nccc1 + [CH3]	97.8
C-H	[CH2]Sc1cccnc1C + [H]	94.1
C-H	[CH2]c1ncccc1SC + [H]	90.5
C-S	C[S] + Cc1[c]cccn1	85.1
C-S	[CH3] + Cc1ncccc1[S]	66.3

C=CCC(F)OC(C)=O:

bond	radicals formed	bond dissociation enthalpy (kcal/mol)
C-F	C=CC[CH]OC(C)=O + [F]	117.5
C-H	[CH]=CCC(F)OC(C)=O + [H]	111.9
C-H	C=[C]CC(F)OC(C)=O + [H]	108.7
C-C	[CH]=C + [CH2]C(F)OC(C)=O	102.7
C-H	C=CC[C](F)OC(C)=O + [H]	101.9
C-H	[CH2]C(=O)OC(F)CC=C + [H]	98.6
C-O	C=CCC([O])F + C[C]=O	95.7
C-C	C=CCC(F)O[C]=O + [CH3]	95.4
C-O	C=CC[CH]F + CC([O])=O	95.1
C-H	C=C[CH]C(F)OC(C)=O + [H]	88.4
C-C	[CH2]C=C + CC(=O)O[CH]F	80.6

OC1CCO1:

bond	radicals formed	bond dissociation enthalpy (kcal/mol)
C-H	OC1[CH]CO1 + [H]	103.6
O-H	[O]C1CCO1 + [H]	103.4
C-O	[OH] + [CH]1CCO1	100.4
C-H	OC1C[CH]O1 + [H]	96.7
C-H	O[C]1CCO1 + [H]	95.6

O=Cc1ccc(S)nn1:

bond	radicals formed	bond dissociation enthalpy (kcal/mol)
C-H	O=Cc1[c]cc(S)nn1 + [H]	114.0
C-H	O=Cc1c[c]c(S)nn1 + [H]	112.0
C-C	[CH]=O + Sc1cc[c]nn1	95.7
C-H	O=[C]c1ccc(S)nn1 + [H]	94.0
S-H	O=Cc1ccc([S])nn1 + [H]	88.4
C-S	O=Cc1cc[c]nn1 + [SH]	87.1

CCCCS(C)(=O)=O:

bond	radicals formed	bond dissociation enthalpy (kcal/mol)
C-H	[CH2]S(=O)(=O)CCCC + [H]	104.5
C-H	[CH2]CCCS(C)(=O)=O + [H]	101.7
C-H	CCC[CH]S(C)(=O)=O + [H]	100.1
C-H	C[CH]CCS(C)(=O)=O + [H]	99.3
C-H	CC[CH]CS(C)(=O)=O + [H]	97.4
C-C	[CH2]CC + [CH2]S(C)(=O)=O	92.7
C-C	[CH3] + [CH2]CCS(C)(=O)=O	90.0
C-C	[CH2]C + [CH2]CS(C)(=O)=O	88.1
C-S	[CH2]CCC + C[S](=O)=O	72.3
C-S	CCCC[S](=O)=O + [CH3]	71.7

CN=NCC(=O)OC:

bond	radicals formed	bond dissociation enthalpy (kcal/mol)
C-H	[CH2]OC(=O)CN=NC + [H]	99.7
C-O	CN=NC[C]=O + C[O]	99.6
C-O	CN=NCC([O])=O + [CH3]	88.6
C-H	[CH2]N=NCC(=O)OC + [H]	88.5
C-H	CN=N[CH]C(=O)OC + [H]	86.3
C-C	[CH2]N=NC + CO[C]=O	78.7
C-N	[CH3] + COC(=O)CN=[N]	55.1
C-N	CN=[N] + [CH2]C(=O)OC	47.2